## Computed conformers (isolated molecules, atoms numbered as in the SMILES, hydrogens last, from a machine-learned potential, ±0.4 kJ/mol)

### C=C/C=N\C(C)=O

conformer: shape, energy above the lowest (kJ/mol)
- 1: C1-C2-C3-N4 177°; C3-N4-C5-C6 -114°, 0.00
- 2: C1-C2-C3-N4 34°; C3-N4-C5-C6 91°, 11.51

### C=C[C@@](O)(S)CN1CCNC1

- 1: C1-C2-C3-O4 0°; C2-C3-O4-H15 -159°; C2-C3-S5-H16 -56°; C2-C3-C6-N7 167°; C3-C6-N7-C8 93°; hydrogen bond O4-H···N7 2.10 Å, 0.00
- 2: C1-C2-C3-O4 4°; C2-C3-O4-H15 -155°; C2-C3-S5-H16 64°; C2-C3-C6-N7 165°; C3-C6-N7-C8 95°; hydrogen bond O4-H···N7 2.04 Å, 7.64
- 3: C1-C2-C3-O4 134°; C2-C3-O4-H15 -161°; C2-C3-S5-H16 -57°; C2-C3-C6-N7 164°; C3-C6-N7-C8 93°; hydrogen bond O4-H···N7 2.08 Å, 8.50
- 4: C1-C2-C3-O4 -8°; C2-C3-O4-H15 166°; C2-C3-S5-H16 -58°; C2-C3-C6-N7 48°; C3-C6-N7-C8 -175°, 11.36
- 5: C1-C2-C3-O4 -3°; C2-C3-O4-H15 70°; C2-C3-S5-H16 173°; C2-C3-C6-N7 53°; C3-C6-N7-C8 73°, 11.64

### C#CCCCC1CC1

- 1: C2-C3-C4-C5 -61°; C3-C4-C5-C6 -62°; C4-C5-C6-C7 160°, 0.00
- 2: C2-C3-C4-C5 -63°; C3-C4-C5-C6 179°; C4-C5-C6-C7 -84°, 0.95
- 3: C2-C3-C4-C5 64°; C3-C4-C5-C6 -180°; C4-C5-C6-C7 -82°, 1.52
- 4: C2-C3-C4-C5 58°; C3-C4-C5-C6 61°; C4-C5-C6-C7 149°, 1.85
- 5: C2-C3-C4-C5 -180°; C3-C4-C5-C6 180°; C4-C5-C6-C7 154°, 1.96

### C1CN[C@@H]2CCCN[C@H]2C1

- 1: C5 on C4 equatorial; N8 on C9 equatorial; N3 on C4 equatorial; C10 on C9 equatorial, 0.00
- 2: differs in other angles, 30.31

### FC(F)[C@@H]1C=CCC[C@@H]1Cc1ccccc1

- 1: F1-C2-C4-C5 -54°; C8-C9-C10-C11 178°; C9-C10-C11-C12 128°, 0.00
- 2: F1-C2-C4-C5 55°; C8-C9-C10-C11 57°; C9-C10-C11-C12 -114°, 2.57
- 3: F1-C2-C4-C5 -173°; C8-C9-C10-C11 171°; C9-C10-C11-C12 113°, 3.35
- 4: F1-C2-C4-C5 -162°; C8-C9-C10-C11 65°; C9-C10-C11-C12 -104°, 3.74
- 5: F1-C2-C4-C5 -164°; C8-C9-C10-C11 166°; C9-C10-C11-C12 120°, 7.05

### FC(F)[C@@H]1C=CCC[C@H]1Cc1ccccc1

- 1: F1-C2-C4-C5 -56°; C8-C9-C10-C11 -60°; C9-C10-C11-C12 109°, 0.00
- 2: F1-C2-C4-C5 -56°; C8-C9-C10-C11 -172°; C9-C10-C11-C12 70°, 0.85
- 3: F1-C2-C4-C5 -178°; C8-C9-C10-C11 -66°; C9-C10-C11-C12 -73°, 3.51
- 4: F1-C2-C4-C5 -172°; C8-C9-C10-C11 -173°; C9-C10-C11-C12 -113°, 3.67
- 5: F1-C2-C4-C5 -174°; C8-C9-C10-C11 65°; C9-C10-C11-C12 92°, 4.14